Distorted molecules, calculated positions (Å) and forces (eV/Å, ±0.009). Atoms in the order of the SMILES, hydrogens last

## N#CC[C@@H]1C=C[C@@H](O)C=C1

Energy above the relaxed shape: 0.98 eV

{"atoms": ["N", "C", "C", "C", "C", "C", "C", "O", "C", "C", "H", "H", "H", "H", "H", "H", "H", "H", "H"],
 "positions": [[3.74, -0.01, -1.73], [2.88, -0.52, -1.15], [1.77, -1.13, -0.43], [0.45, -0.44, -0.55], [0.45, 1.0, -0.39], [-0.38, 1.55, 0.49], [-1.47, 0.79, 1.19], [-2.74, 1.42, 0.98], [-1.52, -0.65, 0.78], [-0.69, -1.2, -0.1], [1.73, -2.19, -0.69], [1.96, -1.06, 0.64], [0.3, -0.53, -1.85], [1.2, 1.61, -0.88], [-0.32, 2.6, 0.72], [-1.32, 0.86, 2.27], [-2.91, 1.4, 0.04], [-2.31, -1.24, 1.23], [-0.8, -2.24, -0.36]],
 "forces": [[0.0, -0.05, 0.03], [-0.25, 0.17, -0.03], [0.78, -0.23, 1.37], [-0.1, -0.89, -7.7], [0.01, 0.9, 1.63], [-0.12, 0.51, 0.07], [0.14, -0.03, 0.22], [0.05, -0.03, 0.03], [-0.47, -0.17, 0.16], [-0.58, -0.21, 1.77], [-0.2, 0.09, -0.02], [0.67, -0.34, 0.18], [0.25, 0.24, 2.8], [0.03, -0.23, -0.08], [-0.18, 0.07, -0.12], [-0.03, 0.01, 0.0], [-0.01, 0.0, -0.06], [-0.18, 0.07, -0.12], [0.19, 0.1, -0.11]]}

## NC/C=C/C=C/C=C/C(F)F

Energy above the relaxed shape: 9.51 eV

{"atoms": ["N", "C", "C", "C", "C", "C", "C", "C", "C", "F", "F", "H", "H", "H", "H", "H", "H", "H", "H", "H", "H", "H"],
 "positions": [[3.77, 2.23, 1.93], [2.24, 2.66, 1.91], [1.64, 1.36, 1.57], [0.56, 1.2, 0.52], [-0.07, 0.0, 0.35], [-0.66, -0.22, -0.81], [-1.38, -1.82, -0.91], [-2.2, -1.89, -1.92], [-2.97, -3.29, -1.97], [-2.88, -3.88, -3.13], [-4.28, -2.9, -2.13], [4.18, 3.13, 2.11], [4.35, 1.89, 1.38], [2.02, 3.3, 0.99], [1.94, 3.16, 2.61], [1.59, 0.73, 2.3], [0.7, 1.84, -0.22], [-0.06, -0.66, 1.32], [-0.79, 0.43, -1.5], [-1.53, -2.15, 0.08], [-2.16, -1.15, -2.77], [-3.08, -3.47, -1.14]],
 "forces": [[-7.56, 7.57, 9.3], [5.75, -6.73, -12.88], [-6.1, 2.97, -5.4], [6.29, 0.32, 7.04], [-0.52, -1.9, 2.49], [-1.47, -9.52, 4.33], [1.85, 7.24, 0.78], [-0.58, -3.15, -2.59], [-0.54, 10.99, -15.85], [2.56, -2.85, -0.35], [-2.87, 1.21, 0.42], [0.57, 0.02, 0.6], [5.11, -4.83, -7.85], [0.48, -0.3, 0.85], [-2.55, 4.85, 8.84], [0.15, -4.02, 3.97], [-0.16, 3.15, -3.54], [-0.11, 0.75, -2.44], [-0.61, 3.9, -4.67], [0.37, -1.37, 0.59], [-0.33, -1.33, 0.89], [0.26, -6.97, 15.48]]}

## NC/C(=N/O)C(F)(F)F

Energy above the relaxed shape: 1.20 eV

{"atoms": ["N", "C", "C", "N", "O", "C", "F", "F", "F", "H", "H", "H", "H", "H"],
 "positions": [[0.02, 0.58, 2.28], [0.79, 0.31, 0.98], [0.06, -0.14, -0.22], [-1.26, -0.05, -0.17], [-1.91, -0.39, -1.25], [0.7, -0.37, -1.49], [2.05, -0.29, -1.21], [0.4, -1.59, -1.84], [0.48, 0.55, -2.43], [-0.61, -0.26, 2.51], [-0.67, 1.38, 2.02], [1.42, -0.52, 1.2], [1.34, 1.12, 0.75], [-2.93, -0.27, -1.11]],
 "forces": [[-2.0, 0.06, -1.83], [-2.52, -2.19, 2.54], [-5.22, 2.0, 0.72], [2.25, 0.27, 2.77], [-3.5, -0.42, -2.47], [2.39, 0.65, 1.05], [-0.41, -0.42, -0.98], [0.22, -0.93, -1.77], [-0.24, -0.79, -0.09], [1.38, 1.85, -0.78], [1.38, -1.88, 0.69], [1.19, -0.55, 0.46], [1.9, 2.54, -0.47], [3.18, -0.18, 0.16]]}

## C=C[C@H](S/C=C/C(C)C)c1cccs1

Energy above the relaxed shape: 1.01 eV

{"atoms": ["C", "C", "C", "S", "C", "C", "C", "C", "C", "C", "C", "C", "C", "S", "H", "H", "H", "H", "H", "H", "H", "H", "H", "H", "H", "H", "H", "H", "H", "H"],
 "positions": [[-1.6, 3.72, 0.29], [-1.06, 2.51, 0.1], [-1.35, 1.65, -1.09], [-2.16, 0.09, -0.56], [-0.8, -0.71, 0.22], [-0.91, -1.25, 1.44], [0.15, -2.08, 2.12], [-0.42, -3.45, 2.46], [1.44, -2.2, 1.32], [-0.13, 1.4, -1.92], [1.08, 2.03, -1.84], [2.01, 1.57, -2.81], [1.49, 0.6, -3.61], [-0.13, 0.24, -3.19], [-2.27, 4.15, -0.44], [-1.37, 4.3, 1.17], [-0.38, 2.09, 0.83], [-2.13, 2.13, -1.7], [0.1, -0.8, -0.37], [-2.12, -1.09, 2.15], [0.38, -1.57, 3.06], [0.31, -4.04, 3.03], [-0.65, -4.0, 1.54], [-1.33, -3.37, 3.05], [2.17, -2.78, 1.88], [1.26, -2.72, 0.38], [1.87, -1.23, 1.09], [1.29, 2.8, -1.11], [3.03, 1.94, -2.9], [1.96, 0.08, -4.43]],
 "forces": [[-0.01, 0.04, 0.0], [0.02, -0.02, -0.01], [0.02, -0.02, 0.01], [0.02, 0.02, -0.02], [-0.44, 0.07, 0.21], [-3.24, 0.47, 1.94], [-0.31, -0.01, 0.26], [0.02, -0.04, 0.01], [0.02, 0.05, -0.08], [-0.01, 0.01, 0.01], [0.0, 0.0, 0.0], [0.01, 0.01, 0.01], [0.02, -0.02, -0.04], [-0.01, -0.01, 0.01], [0.01, -0.01, 0.01], [0.0, -0.01, -0.01], [-0.01, -0.01, 0.0], [-0.02, 0.01, -0.01], [0.03, -0.03, 0.05], [3.92, -0.53, -2.34], [0.0, 0.0, -0.01], [0.0, 0.0, -0.01], [0.0, 0.0, 0.0], [0.0, 0.02, -0.01], [-0.03, 0.01, 0.01], [0.0, -0.01, -0.02], [0.0, -0.01, 0.01], [0.0, 0.0, 0.01], [0.0, 0.0, 0.0], [-0.01, 0.01, 0.02]]}